Computed reaction energies (isolated molecules, 298.15 K, machine-learned potential, ±3 kJ/mol)

reaction: ΔH (kJ/mol)
C=CC1CC(NC(C)=O)OC1=O + O -> CC(=O)NC1CC(CCO)C(=O)O1: -46.2
C=CC1CC(NC(C)=O)OC1=O + Cl -> CC(=O)NC1CC(C(C)Cl)C(=O)O1: -77.0
C=CC1CC(OC(C)=O)C(=O)O1 + O -> CC(=O)OC1CC(C(C)O)OC1=O: -61.3
C=CC1CC(OC(C)=O)C(=O)O1 + O -> C=CC1CC(O)C(=O)O1 + CC(=O)O: 2.1
C=CC1CC(OC(C)=O)OC1=O + O -> CC(=O)OC1CC(C(C)O)C(=O)O1: -63.9
C=CC1CC(OC(C)=O)OC1=O + O -> CC(=O)OC1CC(CCO)C(=O)O1: -42.8